Effects of one substituent, computed (isolated molecules, 298.15 K, ±0.6 kcal/mol):

Bond dissociation enthalpy

substituent: molecule, product, bond dissociation enthalpy (kcal/mol)
- cyano: N#CCC#COc1ccccc1, N#C[CH]C#COc1ccccc1 + [H], 82.2
- methylsulfonyl: CS(=O)(=O)CC#COc1ccccc1, CS(=O)(=O)[CH]C#COc1ccccc1 + [H], 88.9
- acetoxy: CC(=O)OCC#COc1ccccc1, CC(=O)O[CH]C#COc1ccccc1 + [H], 89.1
- propargyl: C#CCCC#COc1ccccc1, C#CC[CH]C#COc1ccccc1 + [H], 89.6
- fluoromethyl: FCCC#COc1ccccc1, FC[CH]C#COc1ccccc1 + [H], 89.8
- H: CC#COc1ccccc1, [CH2]C#COc1ccccc1 + [H], 90.7
- difluoromethyl: FC(F)CC#COc1ccccc1, FC(F)[CH]C#COc1ccccc1 + [H], 90.9

- methyl: Cc1cc(C2CO2)[nH]n1, CC1=N[N]C(C2CO2)=C1 + [H], 103.5
- benzyl: c1ccc(Cc2cc(C3CO3)[nH]n2)cc1, C1=C(C2CO2)[N]N=C1Cc1ccccc1 + [H], 104.1
- cyanomethyl: N#CCc1cc(C2CO2)[nH]n1, N#CCC1=N[N]C(C2CO2)=C1 + [H], 105.5
- H: c1cc(C2CO2)[nH]n1, C1=N[N]C(C2CO2)=C1 + [H], 106.3
- dihydroxyboryl: OB(O)c1cc(C2CO2)[nH]n1, OB(O)C1=N[N]C(C2CO2)=C1 + [H], 106.4
- cyano: N#Cc1cc(C2CO2)[nH]n1, N#CC1=N[N]C(C2CO2)=C1 + [H], 107.2
- formyl: O=Cc1cc(C2CO2)[nH]n1, O=CC1=N[N]C(C2CO2)=C1 + [H], 108.4

Imine formation with methylamine with CN

substituent: molecule, product, reaction enthalpy (kcal/mol)
- methylsulfonyl: CC(=O)C(O)S(C)(=O)=O, CN=C(C)C(O)S(C)(=O)=O + O, -3.9
- fluoro: CC(=O)C(O)F, CN=C(C)C(O)F + O, -3.8
- cyano: CC(=O)C(O)C#N, CN=C(C)C(O)C#N + O, -3.6
- chloro: CC(=O)C(O)Cl, CN=C(C)C(O)Cl + O, -3.6
- hydroxy: CC(=O)C(O)O, CN=C(C)C(O)O + O, -2.7
- 4-nitrophenyl: CC(=O)C(O)c1ccc([N+](=O)[O-])cc1, CN=C(C)C(O)c1ccc([N+](=O)[O-])cc1 + O, -2.6
- mercapto: CC(=O)C(O)S, CN=C(C)C(O)S + O, -2.5
- acetyl: CC(=O)C(O)C(C)=O, CN=C(C)C(O)C(C)=O + O, -2.5
- methylthio: CSC(O)C(C)=O, CN=C(C)C(O)SC + O, -2.4
- 4-chlorophenyl: CC(=O)C(O)c1ccc(Cl)cc1, CN=C(C)C(O)c1ccc(Cl)cc1 + O, -2.2
- 4-fluorophenyl: CC(=O)C(O)c1ccc(F)cc1, CN=C(C)C(O)c1ccc(F)cc1 + O, -2.1
- difluoromethyl: CC(=O)C(O)C(F)F, CN=C(C)C(O)C(F)F + O, -2.0
- phenyl: CC(=O)C(O)c1ccccc1, CN=C(C)C(O)c1ccccc1 + O, -1.9
- 2-furyl: CC(=O)C(O)c1ccco1, CN=C(C)C(O)c1ccco1 + O, -1.9
- 4-methylphenyl: CC(=O)C(O)c1ccc(C)cc1, CN=C(C)C(O)c1ccc(C)cc1 + O, -1.8
- carboxymethyl: CC(=O)C(O)CC(=O)O, CN=C(C)C(O)CC(=O)O + O, -1.8
- cyclopropyl: CC(=O)C(O)C1CC1, CN=C(C)C(O)C1CC1 + O, -1.7
- ethyl: CCC(O)C(C)=O, CCC(O)C(C)=NC + O, -1.6
- methoxycarbonyl: COC(=O)C(O)C(C)=O, CN=C(C)C(O)C(=O)OC + O, -1.3
- dihydroxyboryl: CC(=O)C(O)B(O)O, CN=C(C)C(O)B(O)O + O, -1.2